**Tautomeric equilibria (calculated, isolated molecules, 298.15 K, from a machine-learned potential, ±1.7 kJ/mol)**

tautomer A	tautomer B	ΔH (A to B) (kJ/mol)	ΔG (A to B) (kJ/mol)
CC(=O)CCOC=CS	C=C(O)CCOCC=S	69.2	71.6
CC(=O)CCOC=CS	CC(O)=CCOC=CS	37.5	38.4
CC(=O)CCOC=CS	CC(=O)CCOCC=S	25.7	22.7
CC(=O)CCOC=CS	CC(O)=CCOCC=S	58.1	61.1
COC=CCC(C)=O	COC=CC=C(C)O	21.3	24.1
COC=CCC(C)=O	C=C(O)CC=COC	46.5	49.7